## Calculated reaction energies (gas phase, 298.15 K, from a machine-learned potential, ±3 kJ/mol)

reaction	type	ΔH (kJ/mol)	Gibbs energy of reaction (kJ/mol)
CCc1ncccn1 + nitric acid (O[N+](=O)[O-]) = CCc1ncc([N+](=O)[O-])cn1 + water (O)	nitration of the aromatic ring with nitric acid	-112.0	-107.0
CCc1ncccn1 + chlorine (ClCl) = CCc1ncc(Cl)cn1 + hydrogen chloride (Cl)	chlorination of the aromatic ring	-115.4	-113.6
CCc1ncccn1 + nitric acid (O[N+](=O)[O-]) = CCc1nccc([N+](=O)[O-])n1 + water (O)	nitration of the aromatic ring with nitric acid	-114.0	-108.3
CCc1ncccn1 + chlorine (ClCl) = ClCCc1ncccn1 + hydrogen chloride (Cl)	chlorination of a saturated carbon	-119.6	-116.6
CN(C)c1ccnc(C#N)n1 + nitric acid (O[N+](=O)[O-]) = CN(C)c1cc([N+](=O)[O-])nc(C#N)n1 + water (O)	nitration of the aromatic ring with nitric acid	-109.6	-104.2
CN(C)c1ccnc(C#N)n1 + chlorine (ClCl) = CN(C)c1cc(Cl)nc(C#N)n1 + hydrogen chloride (Cl)	chlorination of the aromatic ring	-126.3	-123.9
CN(C)c1ccnc(C#N)n1 + chlorine (ClCl) = CN(C)c1nc(C#N)ncc1Cl + hydrogen chloride (Cl)	chlorination of the aromatic ring	-94.7	-89.9
CN(C)c1ccnc(C#N)n1 + nitric acid (O[N+](=O)[O-]) = CN(C)c1nc(C#N)ncc1[N+](=O)[O-] + water (O)	nitration of the aromatic ring with nitric acid	-89.1	-78.6
CN(C)c1ccnc(C(N)=O)n1 + water (O) = CN(C)c1ccnc(C(=O)O)n1 + ammonia (N)	hydrolysis of the C(=O)-N bond	11.7	13.8
CN(C)c1ccnc(C(N)=O)n1 + chlorine (ClCl) = CN(C)c1nc(C(N)=O)ncc1Cl + hydrogen chloride (Cl)	chlorination of the aromatic ring	-96.0	-91.4
CN(C)c1ccnc(C(N)=O)n1 + chlorine (ClCl) = CN(CCl)c1ccnc(C(N)=O)n1 + hydrogen chloride (Cl)	chlorination of a saturated carbon	-130.5	-123.8
CN(C)c1ccnc(C(N)=O)n1 + chlorine (ClCl) = CN(C)c1cc(Cl)nc(C(N)=O)n1 + hydrogen chloride (Cl)	chlorination of the aromatic ring	-130.0	-127.6
CN(C)c1ccnc(C=O)n1 + nitric acid (O[N+](=O)[O-]) = CN(C)c1cc([N+](=O)[O-])nc(C=O)n1 + water (O)	nitration of the aromatic ring with nitric acid	-115.6	-110.1
CN(C)c1ccnc(C=O)n1 + hydrogen peroxide (OO) = CN(C)c1ccnc(C(=O)O)n1 + water (O)	oxidation of the C(=O)-H group with hydrogen peroxide	-368.3	-360.6
CN(C)c1ccnc(C=O)n1 + chlorine (ClCl) = CN(C)c1nc(C=O)ncc1Cl + hydrogen chloride (Cl)	chlorination of the aromatic ring	-96.5	-92.2
CN(C)c1ccnc(C=O)n1 + methylamine (CN) = CN=Cc1nccc(N(C)C)n1 + water (O)	imine formation with methylamine	-20.4	-14.4